## Enthalpies of isomers, computed (gas phase, 298.15 K)

### C5H8BrN (±0.17 kcal/mol)

isomer	enthalpy above the lowest of these (kcal/mol)
N/C=C\[C@@H]1C[C@H]1Br	0.0
N/C=C/[C@@H]1C[C@H]1Br	1.5
N/C=C\[C@@H]1C[C@@H]1Br	1.2
N/C=C/[C@@H]1C[C@@H]1Br	2.1

### C7H13N (±0.18 kcal/mol)

isomer	enthalpy above the lowest of these (kcal/mol)
CC/N=C\CC1CC1	4.0
CC/N=C/CC1CC1	0.0

### C13H16ClPS (±0.3 kcal/mol)

isomer	enthalpy above the lowest of these (kcal/mol)
C=C[C@@H](S/C=C\c1ccc(Cl)cc1)P(C)C	0.3
C=C[C@@H](S/C=C/c1ccc(Cl)cc1)P(C)C	0.0

### C6H6O3 (±0.19 kcal/mol)

isomer	enthalpy above the lowest of these (kcal/mol)
C#C[C@@H]1C[C@@H](O)OC1=O	0.0
C#C[C@@H]1C[C@H](O)OC1=O	1.2

### C7H13NOS (±0.2 kcal/mol)

isomer	enthalpy above the lowest of these (kcal/mol)
C=C[C@@H](N)S/C=C\COC	0.0
C=C[C@@H](N)S/C=C/COC	0.2

### C14H22N6OS (±0.9 kcal/mol)

isomer	enthalpy above the lowest of these (kcal/mol)
CC(=O)N[C@@H]1NCSC[C@]1(C#Cc1cc(C(C)C)n[nH]1)NN	3.3
CN/C(=N\O)c1cnc(N)c(/N=N/C2CCCCC2)c1SC	0.0

### C11H9F3O3 (±0.3 kcal/mol)

isomer	enthalpy above the lowest of these (kcal/mol)
O=C(/C=C(/O)OC(F)(F)F)Cc1ccccc1	14.3
O=C(/C=C(\O)OC(F)(F)F)Cc1ccccc1	0.0

### C12H20O (±0.2 kcal/mol)

isomer	enthalpy above the lowest of these (kcal/mol)
CC(=O)C/C(=C\C(C)(C)C)C1CC1	0.5
CC(=O)C/C(=C/C(C)(C)C)C1CC1	0.0